## Calculated conformers of CCC[SiH2][N+](=O)[O-] (gas phase, atoms numbered as in the SMILES, hydrogens last, from a machine-learned potential, ±0.4 kJ/mol)

conformer: shape | energy above the lowest (kJ/mol)
1: C1-C2-C3-Si4 178°; C2-C3-Si4-N5 60°; C3-Si4-N5-O6 -155° | 0.00
2: C1-C2-C3-Si4 -60°; C2-C3-Si4-N5 80°; C3-Si4-N5-O6 48° | 1.91
3: C1-C2-C3-Si4 -61°; C2-C3-Si4-N5 -45°; C3-Si4-N5-O6 -66° | 2.00
4: C1-C2-C3-Si4 -180°; C2-C3-Si4-N5 -180°; C3-Si4-N5-O6 -88° | 3.61
5: C1-C2-C3-Si4 61°; C2-C3-Si4-N5 165°; C3-Si4-N5-O6 -132° | 5.02